Calculated positions (Å), a relaxed molecule. Atoms in the order of the SMILES, hydrogens last

atom x y z
C1 -0.685 -2.942 -0.445
N2 -0.955 -1.547 -0.740
C3 -0.257 -0.634 -0.240
C4 -0.507 0.813 -0.533
O5 -0.857 1.447 0.672
C6 -0.935 2.846 0.512
O7 0.751 -0.921 0.702
C8 1.965 -0.365 0.545
F9 2.819 -1.033 1.299
F10 2.381 -0.428 -0.725
F11 2.012 0.916 0.907
H12 -1.578 -3.370 0.005
H13 0.166 -3.102 0.215
H14 -0.518 -3.457 -1.389
H15 0.387 1.276 -0.965
H16 -1.314 0.859 -1.266
H17 -1.683 3.118 -0.239
H18 -1.225 3.261 1.472
H19 0.033 3.260 0.215

SMILES: C/N=C(/COC)OC(F)(F)F